# Conformers, calculated (isolated molecules, atoms numbered as in the SMILES, hydrogens last, machine-learned potential, ±0.4 kJ/mol)

## CN(C)COCCN

conformer	shape	energy above the lowest (kJ/mol)
1	C1-N2-C4-O5 64°; N2-C4-O5-C6 179°; C4-O5-C6-C7 177°; O5-C6-C7-N8 -64°; C6-C7-N8-H21 177°	0.0
2	C1-N2-C4-O5 64°; N2-C4-O5-C6 178°; C4-O5-C6-C7 179°; O5-C6-C7-N8 60°; C6-C7-N8-H21 -53°	0.9
3	C1-N2-C4-O5 -171°; N2-C4-O5-C6 65°; C4-O5-C6-C7 170°; O5-C6-C7-N8 -64°; C6-C7-N8-H21 59°	1.2
4	C1-N2-C4-O5 -65°; N2-C4-O5-C6 -68°; C4-O5-C6-C7 177°; O5-C6-C7-N8 -63°; C6-C7-N8-H21 -61°	2.5
5	C1-N2-C4-O5 -65°; N2-C4-O5-C6 177°; C4-O5-C6-C7 -83°; O5-C6-C7-N8 -60°; C6-C7-N8-H21 172°	5.8

## C=C[C@@H](N/C=C/C1CC1)[C@@H]1CO1

conformer	shape	energy above the lowest (kJ/mol)
1	C1-C2-C3-N4 143°; C2-C3-N4-C5 -76°; C3-N4-C5-C6 14°; C5-C6-C7-C8 31°; C2-C3-C10-C11 -84°; hydrogen bond N4-H···O12 2.18 Å	0.0
2	C1-C2-C3-N4 129°; C2-C3-N4-C5 -65°; C3-N4-C5-C6 -143°; C5-C6-C7-C8 24°; C2-C3-C10-C11 -87°	1.9
3	C1-C2-C3-N4 119°; C2-C3-N4-C5 64°; C3-N4-C5-C6 -142°; C5-C6-C7-C8 -101°; C2-C3-C10-C11 34°	8.2
4	C1-C2-C3-N4 -122°; C2-C3-N4-C5 49°; C3-N4-C5-C6 149°; C5-C6-C7-C8 32°; C2-C3-C10-C11 -99°	9.3